**Computed bond dissociation enthalpies (isolated molecules, 298.15 K, from a machine-learned potential, ±1.9 kJ/mol)**

CN(C)CC=NCC#N

{"bond": "C-N", "radicals_formed": "[CH3] + C[N]CC=NCC#N", "bond_dissociation_enthalpy_kj_per_mol": 330.5}
{"bond": "C-N", "radicals_formed": "C[N]C + [CH2]C=NCC#N", "bond_dissociation_enthalpy_kj_per_mol": 287.8}
{"bond": "C-C", "radicals_formed": "[CH2]N(C)C + [CH]=NCC#N", "bond_dissociation_enthalpy_kj_per_mol": 349.4}
{"bond": "C-N", "radicals_formed": "CN(C)CC=[N] + [CH2]C#N", "bond_dissociation_enthalpy_kj_per_mol": 271.2}
{"bond": "C-C", "radicals_formed": "[CH2]N=CCN(C)C + [C]#N", "bond_dissociation_enthalpy_kj_per_mol": 442.6}
{"bond": "C-H", "radicals_formed": "[CH2]N(C)CC=NCC#N + [H]", "bond_dissociation_enthalpy_kj_per_mol": 389.7}
{"bond": "C-H", "radicals_formed": "CN(C)[CH]C=NCC#N + [H]", "bond_dissociation_enthalpy_kj_per_mol": 322.0}
{"bond": "C-H", "radicals_formed": "CN(C)C[C]=NCC#N + [H]", "bond_dissociation_enthalpy_kj_per_mol": 411.5}
{"bond": "C-H", "radicals_formed": "CN(C)CC=N[CH]C#N + [H]", "bond_dissociation_enthalpy_kj_per_mol": 347.8}

CN(C)CC=NCCN

{"bond": "C-N", "radicals_formed": "[CH3] + C[N]CC=NCCN", "bond_dissociation_enthalpy_kj_per_mol": 331.2}
{"bond": "C-N", "radicals_formed": "C[N]C + [CH2]C=NCCN", "bond_dissociation_enthalpy_kj_per_mol": 286.1}
{"bond": "C-C", "radicals_formed": "[CH2]N(C)C + [CH]=NCCN", "bond_dissociation_enthalpy_kj_per_mol": 344.3}
{"bond": "C-N", "radicals_formed": "CN(C)CC=[N] + [CH2]CN", "bond_dissociation_enthalpy_kj_per_mol": 320.5}
{"bond": "C-C", "radicals_formed": "[CH2]N=CCN(C)C + [CH2]N", "bond_dissociation_enthalpy_kj_per_mol": 302.7}
{"bond": "C-N", "radicals_formed": "[CH2]CN=CCN(C)C + [NH2]", "bond_dissociation_enthalpy_kj_per_mol": 365.6}
{"bond": "C-H", "radicals_formed": "[CH2]N(C)CC=NCCN + [H]", "bond_dissociation_enthalpy_kj_per_mol": 390.6}
{"bond": "C-H", "radicals_formed": "CN(C)[CH]C=NCCN + [H]", "bond_dissociation_enthalpy_kj_per_mol": 333.2}
{"bond": "C-H", "radicals_formed": "CN(C)C[C]=NCCN + [H]", "bond_dissociation_enthalpy_kj_per_mol": 409.9}
{"bond": "C-H", "radicals_formed": "CN(C)CC=N[CH]CN + [H]", "bond_dissociation_enthalpy_kj_per_mol": 374.0}
{"bond": "C-H", "radicals_formed": "CN(C)CC=NC[CH]N + [H]", "bond_dissociation_enthalpy_kj_per_mol": 389.9}
{"bond": "N-H", "radicals_formed": "CN(C)CC=NCC[NH] + [H]", "bond_dissociation_enthalpy_kj_per_mol": 419.0}

CN(C)CC=NCCl

{"bond": "C-N", "radicals_formed": "[CH3] + C[N]CC=NCCl", "bond_dissociation_enthalpy_kj_per_mol": 330.8}
{"bond": "C-N", "radicals_formed": "C[N]C + [CH2]C=NCCl", "bond_dissociation_enthalpy_kj_per_mol": 274.6}
{"bond": "C-C", "radicals_formed": "[CH2]N(C)C + [CH]=NCCl", "bond_dissociation_enthalpy_kj_per_mol": 348.9}
{"bond": "C-N", "radicals_formed": "CN(C)CC=[N] + [CH2]Cl", "bond_dissociation_enthalpy_kj_per_mol": 302.8}
{"bond": "C-Cl", "radicals_formed": "[CH2]N=CCN(C)C + [Cl]", "bond_dissociation_enthalpy_kj_per_mol": 300.5}
{"bond": "C-H", "radicals_formed": "[CH2]N(C)CC=NCCl + [H]", "bond_dissociation_enthalpy_kj_per_mol": 391.1}
{"bond": "C-H", "radicals_formed": "CN(C)[CH]C=NCCl + [H]", "bond_dissociation_enthalpy_kj_per_mol": 316.0}
{"bond": "C-H", "radicals_formed": "CN(C)C[C]=NCCl + [H]", "bond_dissociation_enthalpy_kj_per_mol": 413.4}
{"bond": "C-H", "radicals_formed": "CN(C)CC=N[CH]Cl + [H]", "bond_dissociation_enthalpy_kj_per_mol": 356.6}

CN(C)CC=NCF

{"bond": "C-N", "radicals_formed": "[CH3] + C[N]CC=NCF", "bond_dissociation_enthalpy_kj_per_mol": 336.9}
{"bond": "C-N", "radicals_formed": "C[N]C + [CH2]C=NCF", "bond_dissociation_enthalpy_kj_per_mol": 285.2}
{"bond": "C-C", "radicals_formed": "[CH2]N(C)C + [CH]=NCF", "bond_dissociation_enthalpy_kj_per_mol": 353.3}
{"bond": "C-N", "radicals_formed": "CN(C)CC=[N] + [CH2]F", "bond_dissociation_enthalpy_kj_per_mol": 336.5}
{"bond": "C-F", "radicals_formed": "[CH2]N=CCN(C)C + [F]", "bond_dissociation_enthalpy_kj_per_mol": 438.1}
{"bond": "C-H", "radicals_formed": "[CH2]N(C)CC=NCF + [H]", "bond_dissociation_enthalpy_kj_per_mol": 395.3}
{"bond": "C-H", "radicals_formed": "CN(C)[CH]C=NCF + [H]", "bond_dissociation_enthalpy_kj_per_mol": 329.1}
{"bond": "C-H", "radicals_formed": "CN(C)C[C]=NCF + [H]", "bond_dissociation_enthalpy_kj_per_mol": 415.1}
{"bond": "C-H", "radicals_formed": "CN(C)CC=N[CH]F + [H]", "bond_dissociation_enthalpy_kj_per_mol": 357.9}

CN(C)CC=NCN

{"bond": "C-N", "radicals_formed": "[CH3] + C[N]CC=NCN", "bond_dissociation_enthalpy_kj_per_mol": 329.7}
{"bond": "C-N", "radicals_formed": "C[N]C + [CH2]C=NCN", "bond_dissociation_enthalpy_kj_per_mol": 285.5}
{"bond": "C-C", "radicals_formed": "[CH2]N(C)C + [CH]=NCN", "bond_dissociation_enthalpy_kj_per_mol": 340.7}
{"bond": "C-N", "radicals_formed": "CN(C)CC=[N] + [CH2]N", "bond_dissociation_enthalpy_kj_per_mol": 294.1}
{"bond": "C-N", "radicals_formed": "[CH2]N=CCN(C)C + [NH2]", "bond_dissociation_enthalpy_kj_per_mol": 321.6}
{"bond": "C-H", "radicals_formed": "[CH2]N(C)CC=NCN + [H]", "bond_dissociation_enthalpy_kj_per_mol": 402.5}
{"bond": "C-H", "radicals_formed": "CN(C)[CH]C=NCN + [H]", "bond_dissociation_enthalpy_kj_per_mol": 328.5}
{"bond": "C-H", "radicals_formed": "CN(C)C[C]=NCN + [H]", "bond_dissociation_enthalpy_kj_per_mol": 406.5}
{"bond": "C-H", "radicals_formed": "CN(C)CC=N[CH]N + [H]", "bond_dissociation_enthalpy_kj_per_mol": 327.1}
{"bond": "N-H", "radicals_formed": "CN(C)CC=NC[NH] + [H]", "bond_dissociation_enthalpy_kj_per_mol": 423.0}

CN(C)CC=NCO

{"bond": "C-N", "radicals_formed": "[CH3] + C[N]CC=NCO", "bond_dissociation_enthalpy_kj_per_mol": 331.0}
{"bond": "C-N", "radicals_formed": "C[N]C + [CH2]C=NCO", "bond_dissociation_enthalpy_kj_per_mol": 285.8}
{"bond": "C-C", "radicals_formed": "[CH2]N(C)C + [CH]=NCO", "bond_dissociation_enthalpy_kj_per_mol": 344.7}
{"bond": "C-N", "radicals_formed": "CN(C)CC=[N] + [CH2]O", "bond_dissociation_enthalpy_kj_per_mol": 311.2}
{"bond": "C-O", "radicals_formed": "[CH2]N=CCN(C)C + [OH]", "bond_dissociation_enthalpy_kj_per_mol": 356.5}
{"bond": "C-H", "radicals_formed": "[CH2]N(C)CC=NCO + [H]", "bond_dissociation_enthalpy_kj_per_mol": 389.2}
{"bond": "C-H", "radicals_formed": "CN(C)[CH]C=NCO + [H]", "bond_dissociation_enthalpy_kj_per_mol": 330.3}
{"bond": "C-H", "radicals_formed": "CN(C)C[C]=NCO + [H]", "bond_dissociation_enthalpy_kj_per_mol": 406.1}
{"bond": "C-H", "radicals_formed": "CN(C)CC=N[CH]O + [H]", "bond_dissociation_enthalpy_kj_per_mol": 310.8}
{"bond": "O-H", "radicals_formed": "CN(C)CC=NC[O] + [H]", "bond_dissociation_enthalpy_kj_per_mol": 437.0}

CN(C)CC=NCS

{"bond": "C-N", "radicals_formed": "[CH3] + C[N]CC=NCS", "bond_dissociation_enthalpy_kj_per_mol": 330.9}
{"bond": "C-N", "radicals_formed": "C[N]C + [CH2]C=NCS", "bond_dissociation_enthalpy_kj_per_mol": 284.6}
{"bond": "C-C", "radicals_formed": "[CH2]N(C)C + [CH]=NCS", "bond_dissociation_enthalpy_kj_per_mol": 346.4}
{"bond": "C-N", "radicals_formed": "CN(C)CC=[N] + [CH2]S", "bond_dissociation_enthalpy_kj_per_mol": 285.5}
{"bond": "C-S", "radicals_formed": "[CH2]N=CCN(C)C + [SH]", "bond_dissociation_enthalpy_kj_per_mol": 262.7}
{"bond": "C-H", "radicals_formed": "[CH2]N(C)CC=NCS + [H]", "bond_dissociation_enthalpy_kj_per_mol": 389.0}
{"bond": "C-H", "radicals_formed": "CN(C)[CH]C=NCS + [H]", "bond_dissociation_enthalpy_kj_per_mol": 328.0}
{"bond": "C-H", "radicals_formed": "CN(C)C[C]=NCS + [H]", "bond_dissociation_enthalpy_kj_per_mol": 410.4}
{"bond": "C-H", "radicals_formed": "CN(C)CC=N[CH]S + [H]", "bond_dissociation_enthalpy_kj_per_mol": 344.5}
{"bond": "S-H", "radicals_formed": "CN(C)CC=NC[S] + [H]", "bond_dissociation_enthalpy_kj_per_mol": 366.0}

CN(C)CN=CCBr

{"bond": "C-N", "radicals_formed": "[CH3] + C[N]CN=CCBr", "bond_dissociation_enthalpy_kj_per_mol": 331.0}
{"bond": "C-N", "radicals_formed": "C[N]C + [CH2]N=CCBr", "bond_dissociation_enthalpy_kj_per_mol": 288.7}
{"bond": "C-N", "radicals_formed": "[CH2]N(C)C + [N]=CCBr", "bond_dissociation_enthalpy_kj_per_mol": 295.9}
{"bond": "C-C", "radicals_formed": "[CH]=NCN(C)C + [CH2]Br", "bond_dissociation_enthalpy_kj_per_mol": 371.7}
{"bond": "C-Br", "radicals_formed": "[CH2]C=NCN(C)C + [Br]", "bond_dissociation_enthalpy_kj_per_mol": 247.2}
{"bond": "C-H", "radicals_formed": "[CH2]N(C)CN=CCBr + [H]", "bond_dissociation_enthalpy_kj_per_mol": 390.1}
{"bond": "C-H", "radicals_formed": "CN(C)[CH]N=CCBr + [H]", "bond_dissociation_enthalpy_kj_per_mol": 307.6}
{"bond": "C-H", "radicals_formed": "CN(C)CN=[C]CBr + [H]", "bond_dissociation_enthalpy_kj_per_mol": 411.2}
{"bond": "C-H", "radicals_formed": "CN(C)CN=C[CH]Br + [H]", "bond_dissociation_enthalpy_kj_per_mol": 371.6}